## Proton affinities of CC(C)(C)C(CCc1ccccc1)=NO, calculated (isolated molecules, 298.15 K, from a machine-learned potential, ±0.03 eV)

| ion formed | atom | proton affinity (eV) |
| --- | --- | --- |
| CC(C)(C)C(CCc1ccccc1)=[NH+]O | N | 9.529 |
| CC(C)(C)C(CCc1ccccc1)=N[OH2+] | O | 8.705 |